# Star of single atoms of Al and O, Al12O9, computed

Start (Å):
Al -0.04 6.38 -0.00
O -0.51 4.56 0.03
O -1.11 2.74 0.08
Al -1.61 1.08 -0.02
Al -2.19 -0.54 0.09
Al -2.77 -2.24 -0.07
O -3.35 -3.96 -0.06
O -1.61 -3.49 0.06
O -0.17 -2.51 -0.11
Al 1.25 -1.58 -0.02
O 2.72 -0.43 0.02
O 4.26 0.62 0.05
Al 5.57 1.67 -0.01
Al 2.68 1.92 -0.00
Al 0.87 1.97 0.04
Al -2.69 2.02 -0.07
Al -4.59 1.93 0.06
O -4.13 0.64 0.04
O 1.62 -3.56 -0.01
Al 3.08 -4.65 0.04
Al 2.72 -2.31 -0.04

Relaxed: Al10O8 and Al2O
Energy released: 1519 kcal/mol, ±2%

Heated to 2200 K, 1.5 ps at each temperature: Al8O7 and 2 Al2O